**Bond dissociation enthalpies (computed, gas phase, 298.15 K, from a machine-learned potential, ±0.5 kcal/mol)**

Fc1ccc(-c2ccc[nH]2)cc1

bond,radicals formed,bond dissociation enthalpy (kcal/mol)
C-C,Fc1cc[c]cc1 + [c]1ccc[nH]1,126.8
C-F,[F] (fluorine atom) + [c]1ccc(-c2ccc[nH]2)cc1,126.6
C-H,Fc1ccc(-c2cc[c][nH]2)cc1 + [H] (hydrogen atom),119.8
C-H,Fc1ccc(-c2c[c]c[nH]2)cc1 + [H] (hydrogen atom),119.5
C-H,Fc1ccc(-c2[c]cc[nH]2)cc1 + [H] (hydrogen atom),119.2
C-H,Fc1[c]cc(-c2ccc[nH]2)cc1 + [H] (hydrogen atom),115.1
C-H,Fc1c[c]c(-c2ccc[nH]2)cc1 + [H] (hydrogen atom),111.8
N-H,Fc1ccc(C2=CC=C[N]2)cc1 + [H] (hydrogen atom),87.6

Fc1ccc(-c2ccccc2)[nH]1

bond,radicals formed,bond dissociation enthalpy (kcal/mol)
C-F,[F] (fluorine atom) + [c]1ccc(-c2ccccc2)[nH]1,129.0
C-C,Fc1cc[c][nH]1 + [c]1ccccc1 (phenyl radical),126.9
C-H,Fc1[c]cc(-c2ccccc2)[nH]1 + [H] (hydrogen atom),121.3
C-H,Fc1c[c]c(-c2ccccc2)[nH]1 + [H] (hydrogen atom),119.3
C-H,Fc1ccc(-c2cc[c]cc2)[nH]1 + [H] (hydrogen atom),113.2
C-H,Fc1ccc(-c2c[c]ccc2)[nH]1 + [H] (hydrogen atom),112.6
C-H,Fc1ccc(-c2[c]cccc2)[nH]1 + [H] (hydrogen atom),111.5
N-H,FC1=CC=C(c2ccccc2)[N]1 + [H] (hydrogen atom),79.1

Fc1ccc(C2CC2)[nH]1

bond,radicals formed,bond dissociation enthalpy (kcal/mol)
C-F,[F] (fluorine atom) + [c]1ccc(C2CC2)[nH]1,128.9
C-H,Fc1[c]cc(C2CC2)[nH]1 + [H] (hydrogen atom),121.0
C-C,Fc1cc[c][nH]1 + [CH]1CC1,120.7
C-H,Fc1c[c]c(C2CC2)[nH]1 + [H] (hydrogen atom),119.4
C-H,Fc1ccc(C2[CH]C2)[nH]1 + [H] (hydrogen atom),109.1
C-H,Fc1ccc([C]2CC2)[nH]1 + [H] (hydrogen atom),95.7
N-H,FC1=CC=C(C2CC2)[N]1 + [H] (hydrogen atom),79.3

Fc1ccc(Cl)[nH]1

bond,radicals formed,bond dissociation enthalpy (kcal/mol)
C-F,[F] (fluorine atom) + Clc1cc[c][nH]1,128.5
C-H,Fc1[c]cc(Cl)[nH]1 + [H] (hydrogen atom),121.4
C-H,Fc1c[c]c(Cl)[nH]1 + [H] (hydrogen atom),120.8
C-Cl,Fc1cc[c][nH]1 + [Cl] (chlorine atom),101.4
N-H,FC1=CC=C(Cl)[N]1 + [H] (hydrogen atom),81.0

N#CCc1ccc[nH]1

bond,radicals formed,bond dissociation enthalpy (kcal/mol)
C-H,N#CCc1cc[c][nH]1 + [H] (hydrogen atom),120.2
C-H,N#CCc1c[c]c[nH]1 + [H] (hydrogen atom),119.6
C-H,N#CCc1[c]cc[nH]1 + [H] (hydrogen atom),119.5
C-C,[C]#N + [CH2]c1ccc[nH]1,105.0
C-C,[CH2]C#N + [c]1ccc[nH]1,102.9
N-H,N#CCC1=CC=C[N]1 + [H] (hydrogen atom),92.6
C-H,N#C[CH]c1ccc[nH]1 + [H] (hydrogen atom),77.4

N#Cc1ccc(-c2ccc(C(F)(F)F)[nH]2)cc1

bond,radicals formed,bond dissociation enthalpy (kcal/mol)
C-C,[C]#N + FC(F)(F)c1ccc(-c2cc[c]cc2)[nH]1,133.7
C-C,N#Cc1cc[c]cc1 + FC(F)(F)c1cc[c][nH]1,126.8
C-H,N#Cc1ccc(-c2c[c]c(C(F)(F)F)[nH]2)cc1 + [H] (hydrogen atom),120.8
C-H,N#Cc1ccc(-c2[c]cc(C(F)(F)F)[nH]2)cc1 + [H] (hydrogen atom),119.8
C-F,N#Cc1ccc(-c2ccc([C](F)F)[nH]2)cc1 + [F] (fluorine atom),118.1
C-C,N#Cc1ccc(-c2cc[c][nH]2)cc1 + F[C](F)F,116.8
C-H,N#Cc1[c]cc(-c2ccc(C(F)(F)F)[nH]2)cc1 + [H] (hydrogen atom),114.6
C-H,N#Cc1c[c]c(-c2ccc(C(F)(F)F)[nH]2)cc1 + [H] (hydrogen atom),112.3
N-H,N#Cc1ccc(C2=CC=C(C(F)(F)F)[N]2)cc1 + [H] (hydrogen atom),90.1

N#Cc1ccc(-c2ccc(C3CO3)[nH]2)cc1

bond,radicals formed,bond dissociation enthalpy (kcal/mol)
C-C,[C]#N + [c]1ccc(-c2ccc(C3CO3)[nH]2)cc1,134.6
C-C,N#Cc1cc[c]cc1 + [c]1ccc(C2CO2)[nH]1,127.7
C-H,N#Cc1ccc(-c2c[c]c(C3CO3)[nH]2)cc1 + [H] (hydrogen atom),119.9
C-H,N#Cc1ccc(-c2[c]cc(C3CO3)[nH]2)cc1 + [H] (hydrogen atom),119.1
C-C,N#Cc1ccc(-c2cc[c][nH]2)cc1 + [CH]1CO1,118.4
C-H,N#Cc1[c]cc(-c2ccc(C3CO3)[nH]2)cc1 + [H] (hydrogen atom),114.4
C-H,N#Cc1c[c]c(-c2ccc(C3CO3)[nH]2)cc1 + [H] (hydrogen atom),112.3
C-H,N#Cc1ccc(-c2ccc(C3[CH]O3)[nH]2)cc1 + [H] (hydrogen atom),103.4
C-H,N#Cc1ccc(-c2ccc([C]3CO3)[nH]2)cc1 + [H] (hydrogen atom),97.0
N-H,N#Cc1ccc(C2=CC=C(C3CO3)[N]2)cc1 + [H] (hydrogen atom),87.1

N#Cc1ccc(C2CC2)[nH]1

bond,radicals formed,bond dissociation enthalpy (kcal/mol)
C-C,[C]#N + [c]1ccc(C2CC2)[nH]1,141.9
C-C,N#Cc1cc[c][nH]1 + [CH]1CC1,121.1
C-H,N#Cc1[c]cc(C2CC2)[nH]1 + [H] (hydrogen atom),120.3
C-H,N#Cc1c[c]c(C2CC2)[nH]1 + [H] (hydrogen atom),119.9
C-H,N#Cc1ccc(C2[CH]C2)[nH]1 + [H] (hydrogen atom),108.8
C-H,N#Cc1ccc([C]2CC2)[nH]1 + [H] (hydrogen atom),96.0
N-H,N#CC1=CC=C(C2CC2)[N]1 + [H] (hydrogen atom),89.3